Tautomers, computed (isolated molecules, 298.15 K, machine-learned potential, ±0.7 kcal/mol):

tautomer A	tautomer B	ΔH (A to B) (kcal/mol)	ΔG (A to B) (kcal/mol)	B at equilibrium (%)
CC(=O)c1ccc2ccc(C(C)C)nc2c1	CC(=O)c1ccc2c(c1)NC(=C(C)C)C=C2	14.5	13.6	<1
CC(=O)c1ccc2ccc(C(C)C)nc2c1	C=C(O)c1ccc2ccc(C(C)C)nc2c1	12.6	13.0	<1
CC(=O)c1ccc2ccc(C(C)C)nc2c1	C=C(O)c1ccc2c(c1)NC(=C(C)C)C=C2	27.2	26.7	<1